Enthalpies of isomers, calculated (isolated molecules, 298.15 K)

C7H13N (±0.008 eV)

isomer: ΔH relative to the lowest isomer listed (eV)
C=CC[C@H]1CC[C@@H]1N: 0.000
C=CC[C@H]1CC[C@H]1N: 0.066

C10H14O3 (±0.02 eV)

CO[C@](O)(CO)Cc1ccccc1: 0.446
C=C(C)C(=O)CCC(=O)CC(C)=O: 0.610
C=CC[C@H]1CC[C@H](CC(=O)O)C1=O: 0.000
C=CC[C@H](O)[C@H](O)Cc1ccco1: 1.486
COC/C=C/C=C/C=C\OC(C)=O: 1.901
C=C[C@H](O/C=C/C(=C)C)C(=O)OC: 2.087
C=C[C@H]1C[C@H](OC(C)=O)CCC1=O: 0.235
C=C[C@H]1CCC(=O)[C@@H](OC(C)=O)C1: 0.271

C12H19N3O2S (±0.012 eV)

CO[C@H]1CNC[C@@H]2CNC[C@]21[C@H](O)c1ccns1: 0.323
CO[C@H]1CNC[C@H]2CNC[C@@]21[C@@H](O)c1ccns1: 0.263
CO[C@H]1CNC[C@H]2CNC[C@]21[C@@H](O)c1ccns1: 0.000
CO[C@H]1CNC[C@@H]2CNC[C@]21[C@@H](O)c1ccns1: 0.324

C11H13NO2 (±0.01 eV)

CC(=O)/C(CCc1ccccc1)=N/O: 0.000
CC(=O)/C(CCc1ccccc1)=N\O: 0.204

C16H21N5O (±0.014 eV)

CN(N)[C@]1(NO)CCC[C@H]1/C=N\c1cc2ccccc2cn1: 0.091
CN(N)[C@]1(NO)CCC[C@@H]1/C=N\c1cc2ccccc2cn1: 0.165
CN(N)[C@]1(NO)CCC[C@@H]1/C=N/c1cc2ccccc2cn1: 0.000
CN(N)[C@]1(NO)CCC[C@H]1/C=N/c1cc2ccccc2cn1: 0.008

C10H10N2O (±0.01 eV)

N#C/C=C\OCc1ccc(N)cc1: 0.042
N#C/C=C/OCc1ccc(N)cc1: 0.000

C12H10FNO2 (±0.011 eV)

N#CC[C@H]1C(=O)OC[C@@H]1c1ccc(F)cc1: 0.025
N#CC[C@H]1C(=O)OC[C@H]1c1ccc(F)cc1: 0.000

C12H11FO3 (±0.011 eV)

O=C(/C=C/[C@H](O)[C@H]1CO1)c1ccc(F)cc1: 0.000
O=C(/C=C\[C@H](O)[C@H]1CO1)c1ccc(F)cc1: 0.028
O=C(/C=C/[C@H](O)[C@@H]1CO1)c1ccc(F)cc1: 0.038
O=C(/C=C\[C@H](O)[C@@H]1CO1)c1ccc(F)cc1: 0.055